Bond strengths (calculated, isolated molecules, 298.15 K, from a machine-learned potential, ±0.5 kcal/mol)

**OC1CCCC(F)N1**

| bond | radicals formed | bond dissociation enthalpy (kcal/mol) |
| --- | --- | --- |
| C-H | O[C]1CCCC(F)N1 + hydrogen atom, [H] | 95.1 |
| C-O | hydroxyl radical, [OH] + FC1CCC[CH]N1 | 95.7 |
| C-H | OC1C[CH]CC(F)N1 + hydrogen atom, [H] | 99.5 |
| N-H | OC1CCCC(F)[N]1 + hydrogen atom, [H] | 100.4 |
| C-H | OC1CCC[C](F)N1 + hydrogen atom, [H] | 100.5 |
| C-H | OC1[CH]CCC(F)N1 + hydrogen atom, [H] | 100.6 |
| C-H | OC1CC[CH]C(F)N1 + hydrogen atom, [H] | 100.7 |
| O-H | [O]C1CCCC(F)N1 + hydrogen atom, [H] | 107.1 |
| C-F | OC1CCC[CH]N1 + fluorine atom, [F] | 115.4 |

**OC1CCCC(S)N1**

| bond | radicals formed | bond dissociation enthalpy (kcal/mol) |
| --- | --- | --- |
| C-S | OC1CCC[CH]N1 + sulfanyl radical, [SH] | 69.1 |
| S-H | OC1CCCC([S])N1 + hydrogen atom, [H] | 87.7 |
| C-H | OC1CCC[C](S)N1 + hydrogen atom, [H] | 88.9 |
| C-O | hydroxyl radical, [OH] + SC1CCC[CH]N1 | 93.6 |
| C-H | O[C]1CCCC(S)N1 + hydrogen atom, [H] | 94.0 |
| N-H | OC1CCCC(S)[N]1 + hydrogen atom, [H] | 97.1 |
| C-H | OC1C[CH]CC(S)N1 + hydrogen atom, [H] | 99.0 |
| C-H | OC1CC[CH]C(S)N1 + hydrogen atom, [H] | 99.1 |
| C-H | OC1[CH]CCC(S)N1 + hydrogen atom, [H] | 101.2 |
| O-H | [O]C1CCCC(S)N1 + hydrogen atom, [H] | 106.2 |

**OC1CCCC(c2ccccc2)N1**

| bond | radicals formed | bond dissociation enthalpy (kcal/mol) |
| --- | --- | --- |
| C-H | OC1CCC[C](c2ccccc2)N1 + hydrogen atom, [H] | 84.9 |
| C-O | hydroxyl radical, [OH] + [CH]1CCCC(c2ccccc2)N1 | 93.5 |
| C-H | O[C]1CCCC(c2ccccc2)N1 + hydrogen atom, [H] | 93.7 |
| N-H | OC1CCCC(c2ccccc2)[N]1 + hydrogen atom, [H] | 95.7 |
| C-C | OC1CCC[CH]N1 + phenyl radical, [c]1ccccc1 | 96.5 |
| C-H | OC1C[CH]CC(c2ccccc2)N1 + hydrogen atom, [H] | 98.9 |
| C-H | OC1[CH]CCC(c2ccccc2)N1 + hydrogen atom, [H] | 101.0 |
| C-H | OC1CC[CH]C(c2ccccc2)N1 + hydrogen atom, [H] | 101.5 |
| O-H | [O]C1CCCC(c2ccccc2)N1 + hydrogen atom, [H] | 105.8 |
| C-H | OC1CCCC(c2c[c]ccc2)N1 + hydrogen atom, [H] | 112.7 |
| C-H | OC1CCCC(c2cc[c]cc2)N1 + hydrogen atom, [H] | 112.8 |
| C-H | OC1CCCC(c2[c]cccc2)N1 + hydrogen atom, [H] | 113.1 |